# Computed enthalpies of isomers of C16H17F2NO5 (gas phase, 298.15 K, from a machine-learned potential, ±0.3 kcal/mol)

| isomer | relative enthalpy (kcal/mol) |
| --- | --- |
| COC(=O)[C@H]1CC[C@H](C=O)[C@H]2[C@@H]1CO[C@@]2(F)Oc1ncccc1F | 2.5 |
| COC(=O)[C@H]1CC[C@@H](C=O)[C@H]2[C@H]1CO[C@@]2(F)Oc1ncccc1F | 2.0 |
| COC(=O)[C@H]1CC[C@H](C=O)[C@@H]2[C@@H]1CO[C@@]2(F)Oc1ncccc1F | 0.0 |
| COC(=O)[C@H]1CC[C@H](C=O)[C@H]2[C@H]1CO[C@]2(F)Oc1ncccc1F | 1.6 |